**Vibrations (computed, isolated molecules, harmonic)**

**N#COCc1ccnnc1, C6H5N3O**

Harmonic vibrations (cm^-1): 35, 63, 132, 185, 305, 325, 373, 488, 508, 570, 662, 679, 770, 830, 880, 897, 954, 989, 998, 1017, 1072, 1113, 1132, 1170, 1264, 1283, 1314, 1395, 1409, 1483, 1508, 1603, 1640, 2300, 3086, 3167, 3178, 3194, 3209
Zero-point energy: 2.925 eV
Entropy at 298.15 K (vibrations below 60 cm^-1 counted as 60): 384.1 J/(mol K)
Rotational constants (GHz): 2.858, 0.942, 0.801

**N#COCc1cn(C#N)c(CO)c1C(=O)c1ccccc1, C15H11N3O3**

Harmonic vibrations (cm^-1): 29, 32, 44, 62, 68, 95, 97, 113, 139, 146, 168, 182, 212, 230, 260, 301, 350, 378, 397, 413, 419, 467, 488, 510, 551, 570, 596, 605, 611, 623, 641, 684, 696, 709, 719, 757, 802, 818, 842, 859, 870, 940, 959, 1000, 1004, 1016, 1017, 1020, 1048, 1079, 1102, 1106, 1125, 1177, 1191, 1202, 1207, 1248, 1284, 1314, 1335, 1353, 1361, 1386, 1390, 1423, 1443, 1467, 1483, 1503, 1504, 1528, 1564, 1607, 1627, 1649, 1687, 2296, 2313, 3043, 3093, 3110, 3176, 3188, 3196, 3202, 3210, 3214, 3272, 3738
Zero-point energy: 6.444 eV
Entropy at 298.15 K (vibrations below 60 cm^-1 counted as 60): 587.9 J/(mol K)
Rotational constants (GHz): 0.435, 0.255, 0.172

**N#CO/N=C(/[C@@H](COCN)C(F)F)[C@H]1CCOC[C@@H]1Cl, C11H16ClF2N3O3**

Harmonic vibrations (cm^-1): 21, 32, 39, 46, 60, 79, 83, 90, 111, 124, 138, 149, 181, 203, 231, 244, 276, 288, 310, 325, 346, 367, 376, 402, 415, 470, 478, 491, 519, 557, 566, 582, 639, 672, 763, 780, 791, 828, 864, 886, 922, 927, 934, 968, 980, 1016, 1023, 1042, 1094, 1102, 1109, 1125, 1132, 1139, 1150, 1156, 1171, 1182, 1208, 1232, 1252, 1266, 1282, 1297, 1314, 1321, 1322, 1363, 1373, 1373, 1384, 1392, 1409, 1416, 1418, 1423, 1430, 1442, 1487, 1501, 1508, 1510, 1525, 1672, 1686, 2301, 2982, 2989, 2998, 3033, 3041, 3053, 3068, 3088, 3110, 3120, 3132, 3140, 3141, 3164, 3538, 3633
Zero-point energy: 7.707 eV
Entropy at 298.15 K (vibrations below 60 cm^-1 counted as 60): 627.8 J/(mol K)
Rotational constants (GHz): 0.349, 0.212, 0.196

**N#CO/N=C(/OCc1ccccc1CO)n1ncnn1, C11H10N6O3**

Harmonic vibrations (cm^-1): 19, 37, 46, 52, 68, 88, 118, 130, 136, 185, 210, 232, 237, 281, 286, 321, 359, 388, 419, 462, 477, 482, 519, 538, 572, 618, 636, 676, 698, 717, 745, 761, 771, 797, 874, 900, 903, 939, 960, 971, 989, 993, 1004, 1007, 1034, 1058, 1084, 1117, 1136, 1139, 1179, 1184, 1213, 1220, 1250, 1261, 1280, 1301, 1312, 1321, 1342, 1378, 1393, 1420, 1470, 1492, 1498, 1508, 1517, 1535, 1631, 1658, 1714, 2303, 3031, 3080, 3088, 3150, 3175, 3178, 3196, 3210, 3301, 3794
Zero-point energy: 5.937 eV
Entropy at 298.15 K (vibrations below 60 cm^-1 counted as 60): 566.3 J/(mol K)
Rotational constants (GHz): 0.561, 0.216, 0.186

**N#CO/N=C(\OCc1ccccc1CO)n1ncnn1, C11H10N6O3**

Harmonic vibrations (cm^-1): 17, 29, 54, 64, 85, 88, 99, 117, 146, 169, 202, 213, 260, 290, 333, 342, 365, 388, 431, 437, 463, 481, 490, 504, 589, 598, 622, 686, 710, 717, 746, 769, 794, 841, 856, 876, 900, 904, 953, 971, 990, 1002, 1005, 1014, 1034, 1064, 1083, 1119, 1139, 1140, 1178, 1191, 1208, 1221, 1227, 1247, 1265, 1279, 1313, 1318, 1338, 1391, 1415, 1420, 1459, 1490, 1493, 1502, 1523, 1528, 1628, 1654, 1712, 2303, 3048, 3096, 3118, 3176, 3179, 3190, 3205, 3212, 3301, 3809
Zero-point energy: 5.941 eV
Entropy at 298.15 K (vibrations below 60 cm^-1 counted as 60): 563.9 J/(mol K)
Rotational constants (GHz): 0.395, 0.358, 0.230

**N#CO/N=C/c1cc2c(c(Cl)n1)CSCC[C@@H](B(O)O)C2, C12H13BClN3O3S**

Harmonic vibrations (cm^-1): 18, 23, 37, 46, 60, 70, 106, 112, 137, 143, 170, 173, 199, 228, 234, 262, 285, 325, 352, 357, 369, 402, 431, 461, 469, 480, 490, 517, 522, 555, 601, 611, 630, 653, 668, 673, 689, 728, 762, 794, 812, 827, 849, 880, 907, 913, 923, 955, 987, 992, 1002, 1010, 1035, 1058, 1111, 1116, 1152, 1162, 1177, 1185, 1244, 1244, 1250, 1267, 1274, 1305, 1312, 1324, 1337, 1352, 1380, 1413, 1422, 1429, 1463, 1470, 1476, 1500, 1510, 1592, 1629, 1668, 2300, 2995, 3032, 3042, 3067, 3076, 3086, 3100, 3126, 3144, 3165, 3195, 3844, 3887
Zero-point energy: 6.807 eV
Entropy at 298.15 K (vibrations below 60 cm^-1 counted as 60): 619.7 J/(mol K)
Rotational constants (GHz): 0.292, 0.161, 0.110